## Electron affinities of radicals, computed (gas phase, 298.15 K, machine-learned potential, ±0.5 kcal/mol)

radical,anion,electron affinity (kcal/mol)
CC(=O)O[N]CN(C)C,CC(=O)O[N-]CN(C)C,36.4
[CH2]C(=O)ONCN(C)C,[CH2-]C(=O)ONCN(C)C,47.0